Bond dissociation enthalpies (calculated, gas phase, 298.15 K, ±0.5 kcal/mol)

**CS(=O)(=O)CC(=O)CC=O**

bond	radicals formed	bond dissociation enthalpy (kcal/mol)
C-S	C[S](=O)=O + [CH2]C(=O)CC=O	65.5
C-S	methyl radical, [CH3] + O=CCC(=O)C[S](=O)=O	73.8
C-C	[CH2]C(=O)CS(C)(=O)=O + formyl radical, [CH]=O	76.4
C-C	CS(=O)(=O)C[C]=O + [CH2]C=O	79.1
C-C	[CH2]S(C)(=O)=O + O=[C]CC=O	87.0
C-H	CS(=O)(=O)CC(=O)C[C]=O + hydrogen atom, [H]	89.7
C-H	CS(=O)(=O)CC(=O)[CH]C=O + hydrogen atom, [H]	91.5
C-H	CS(=O)(=O)[CH]C(=O)CC=O + hydrogen atom, [H]	97.5
C-H	[CH2]S(=O)(=O)CC(=O)CC=O + hydrogen atom, [H]	104.7

**CS(=O)(=O)CC(=O)CCN**

bond	radicals formed	bond dissociation enthalpy (kcal/mol)
C-S	C[S](=O)=O + [CH2]C(=O)CCN	65.9
C-S	methyl radical, [CH3] + NCCC(=O)C[S](=O)=O	74.5
C-C	[CH2]C(=O)CS(C)(=O)=O + [CH2]N	78.5
C-C	[CH2]S(C)(=O)=O + NCC[C]=O	86.9
C-N	[CH2]CC(=O)CS(C)(=O)=O + amino radical, [NH2]	87.1
C-C	CS(=O)(=O)C[C]=O + [CH2]CN	89.6
C-H	CS(=O)(=O)CC(=O)C[CH]N + hydrogen atom, [H]	92.5
C-H	CS(=O)(=O)CC(=O)[CH]CN + hydrogen atom, [H]	93.0
C-H	CS(=O)(=O)[CH]C(=O)CCN + hydrogen atom, [H]	100.3
N-H	CS(=O)(=O)CC(=O)CC[NH] + hydrogen atom, [H]	101.2
C-H	[CH2]S(=O)(=O)CC(=O)CCN + hydrogen atom, [H]	105.1